Conformers of O=[N+]([O-])c1ccc(/N=C\C=C/Br)cc1, calculated (isolated molecules, atoms numbered as in the SMILES, hydrogens last, from a machine-learned potential, ±0.1 kcal/mol)

conformer: shape, relative energy (kcal/mol)
- 1: O1-N2-C4-C5 179°; C6-C7-N8-C9 -70°; N8-C9-C10-C11 176°, 0.00
- 2: O1-N2-C4-C5 -2°; C6-C7-N8-C9 65°; N8-C9-C10-C11 -175°, 0.03
- 3: O1-N2-C4-C5 179°; C6-C7-N8-C9 -92°; N8-C9-C10-C11 180°, 0.04